## Computed conformers of CCO[C@@H]1C[C@@H]2CN[C@H](NO)[C@@H]2[C@@H]1B(O)O (isolated molecules, atoms numbered as in the SMILES, hydrogens last, machine-learned potential, ±0.1 kcal/mol)

conformer	shape	ΔE (kcal/mol)
1	C1-C2-O3-C4 81°; C2-O3-C4-C5 -169°; N8-C9-N10-O11 170°; C9-N10-O11-H31 122°; C12-C13-B14-O15 142°; hydrogen bond O16-H···N8 1.93 Å	0.00
2	C1-C2-O3-C4 -179°; C2-O3-C4-C5 -69°; N8-C9-N10-O11 72°; C9-N10-O11-H31 -70°; C12-C13-B14-O15 54°; hydrogen bond O16-H···O3 1.81 Å	0.64
3	C1-C2-O3-C4 -64°; C2-O3-C4-C5 -58°; N8-C9-N10-O11 76°; C9-N10-O11-H31 -98°; C12-C13-B14-O15 132°; hydrogen bond N8-H···O16 2.08 Å	4.51